## Calculated proton affinities (gas phase, 298.15 K, ±2 kJ/mol)

### CC(C)C1CCC(C=O)CC1

ion formed	atom	proton affinity (kJ/mol)
CC(C)C1CCC(C=[OH+])CC1	O	810

### CC(C)C1CCC(N)CC1

ion formed	atom	proton affinity (kJ/mol)
CC(C)C1CCC([NH3+])CC1	N	938

### CC(C)C1CCC(S(C)(=O)=O)CC1

ion formed	atom	proton affinity (kJ/mol)
CC(C)C1CCC(S(C)(=O)=[OH+])CC1	O	834